Conformers, calculated (gas phase, atoms numbered as in the SMILES, hydrogens last, from a machine-learned potential, ±0.1 kcal/mol)

**O=C(Nc1conn1)[C@H]1CO[C@@H]2CCC[C@@H]21**

conformer: shape | relative energy (kcal/mol)
1: O1-C2-N3-C4 0°; C2-N3-C4-C5 -2°; O1-C2-C9-C10 143°; hydrogen bond N3-H···O11 2.04 Å | 0.00
2: O1-C2-N3-C4 0°; C2-N3-C4-C5 -1°; O1-C2-C9-C10 -63° | 0.82
3: O1-C2-N3-C4 -1°; C2-N3-C4-C5 1°; O1-C2-C9-C10 0° | 1.71
4: O1-C2-N3-C4 1°; C2-N3-C4-C5 0°; O1-C2-C9-C10 -105° | 3.01

**C=CC/C(C=C)=N/O**

1: C1-C2-C3-C4 129°; C2-C3-C4-C5 -74°; C3-C4-C5-C6 -1°; C4-N7-O8-H17 -179° | 0.00
2: C1-C2-C3-C4 -9°; C2-C3-C4-C5 -76°; C3-C4-C5-C6 3°; C4-N7-O8-H17 -179° | 0.31
3: C1-C2-C3-C4 -121°; C2-C3-C4-C5 -73°; C3-C4-C5-C6 -6°; C4-N7-O8-H17 180° | 0.47
4: C1-C2-C3-C4 -119°; C2-C3-C4-C5 66°; C3-C4-C5-C6 177°; C4-N7-O8-H17 -180° | 2.31

**C=C[C@H](CC(C)=O)OC/C=C/OC**

1: C1-C2-C3-C4 -118°; C2-C3-C4-C5 179°; C3-C4-C5-C6 110°; C2-C3-O8-C9 -76°; C3-O8-C9-C10 176° | 0.00
2: C1-C2-C3-C4 -108°; C2-C3-C4-C5 74°; C3-C4-C5-C6 -162°; C2-C3-O8-C9 -66°; C3-O8-C9-C10 -68° | 0.15
3: C1-C2-C3-C4 -108°; C2-C3-C4-C5 74°; C3-C4-C5-C6 -161°; C2-C3-O8-C9 -68°; C3-O8-C9-C10 -175° | 0.85
4: C1-C2-C3-C4 130°; C2-C3-C4-C5 -89°; C3-C4-C5-C6 58°; C2-C3-O8-C9 -143°; C3-O8-C9-C10 -68° | 1.52
5: C1-C2-C3-C4 -107°; C2-C3-C4-C5 74°; C3-C4-C5-C6 -162°; C2-C3-O8-C9 -71°; C3-O8-C9-C10 177° | 1.85